## Calculated enthalpies of homolysis (gas phase, 298.15 K, ±0.02 eV)

### CN(CBr)C(=O)Cc1ccccc1

bond	radicals formed	enthalpy of homolysis (eV)
C-H	CN(CBr)C(=O)Cc1cc[c]cc1 + [H]	4.902
C-H	CN(CBr)C(=O)Cc1[c]cccc1 + [H]	4.889
C-H	CN(CBr)C(=O)Cc1c[c]ccc1 + [H]	4.888
C-C	[CH2]C(=O)N(C)CBr + [c]1ccccc1	4.338
C-H	CN([CH]Br)C(=O)Cc1ccccc1 + [H]	4.205
C-H	[CH2]N(CBr)C(=O)Cc1ccccc1 + [H]	4.139
C-N	C[N]CBr + O=[C]Cc1ccccc1	4.056
C-N	[CH3] + O=C(Cc1ccccc1)[N]CBr	3.999
C-N	C[N]C(=O)Cc1ccccc1 + [CH2]Br	3.979
C-H	CN(CBr)C(=O)[CH]c1ccccc1 + [H]	3.754
C-C	CN([C]=O)CBr + [CH2]c1ccccc1	3.281
C-Br	[CH2]N(C)C(=O)Cc1ccccc1 + [Br]	2.839

### NCc1c[nH]c(Cc2ccccc2)n1

bond	radicals formed	enthalpy of homolysis (eV)
C-H	NCc1[c][nH]c(Cc2ccccc2)n1 + [H]	5.213
C-H	NCc1c[nH]c(Cc2cc[c]cc2)n1 + [H]	4.900
C-H	NCc1c[nH]c(Cc2[c]cccc2)n1 + [H]	4.891
C-H	NCc1c[nH]c(Cc2c[c]ccc2)n1 + [H]	4.887
C-C	[CH2]N + [c]1c[nH]c(Cc2ccccc2)n1	4.419
N-H	[NH]Cc1c[nH]c(Cc2ccccc2)n1 + [H]	4.338
C-C	NCc1c[nH][c]n1 + [CH2]c1ccccc1	4.238
N-H	NCC1=C[N]C(Cc2ccccc2)=N1 + [H]	4.018
C-C	[CH2]c1nc(CN)c[nH]1 + [c]1ccccc1	3.961
C-H	NCc1c[nH]c([CH]c2ccccc2)n1 + [H]	3.577
C-H	N[CH]c1c[nH]c(Cc2ccccc2)n1 + [H]	3.558
C-N	[NH2] + [CH2]c1c[nH]c(Cc2ccccc2)n1	3.243

### NC(=O)Cc1ccc([N+](=O)[O-])cc1

bond	radicals formed	enthalpy of homolysis (eV)
C-H	NC(=O)Cc1c[c]c([N+](=O)[O-])cc1 + [H]	5.015
C-H	NC(=O)Cc1[c]cc([N+](=O)[O-])cc1 + [H]	4.924
N-H	[NH]C(=O)Cc1ccc([N+](=O)[O-])cc1 + [H]	4.882
C-C	[CH2]C(N)=O + O=[N+]([O-])c1cc[c]cc1	4.333
C-N	[NH2] + O=[C]Cc1ccc([N+](=O)[O-])cc1	4.307
C-H	NC(=O)[CH]c1ccc([N+](=O)[O-])cc1 + [H]	3.705
C-C	N[C]=O + [CH2]c1ccc([N+](=O)[O-])cc1	3.208
C-N	NC(=O)Cc1cc[c]cc1 + O=[N+][O-]	3.173

### O=CN1CCC(Br)C1

bond	radicals formed	enthalpy of homolysis (eV)
C-H	O=CN1CC[C](Br)C1 + [H]	4.270
C-H	O=CN1C[CH]C(Br)C1 + [H]	4.193
C-H	O=[C]N1CCC(Br)C1 + [H]	4.081
C-H	O=CN1[CH]CC(Br)C1 + [H]	4.007
C-N	[CH]=O + BrC1CC[N]C1	3.956
C-H	O=CN1[CH]C(Br)CC1 + [H]	3.763
C-Br	O=CN1C[CH]CC1 + [Br]	3.015

### C[Si](C)(C)C(O)C(O)CO

bond	radicals formed	enthalpy of homolysis (eV)
O-H	C[Si](C)(C)C(O)C([O])CO + [H]	4.640
O-H	C[Si](C)(C)C(O)C(O)C[O] + [H]	4.551
C-H	[CH2][Si](C)(C)C(O)C(O)CO + [H]	4.360
C-O	[CH2]C(O)C(O)[Si](C)(C)C + [OH]	4.198
C-H	C[Si](C)(C)C(O)C(O)[CH]O + [H]	4.185
C-O	C[Si](C)(C)C(O)[CH]CO + [OH]	4.163
O-H	C[Si](C)(C)C([O])C(O)CO + [H]	4.054
C-Si	[CH3] + C[Si](C)C(O)C(O)CO	4.039
C-H	C[Si](C)(C)C(O)[C](O)CO + [H]	4.028
C-O	C[Si](C)(C)[CH]C(O)CO + [OH]	3.973
C-H	C[Si](C)(C)[C](O)C(O)CO + [H]	3.798
C-C	C[Si](C)(C)C(O)[CH]O + [CH2]O	3.614
C-Si	C[Si](C)C + O[CH]C(O)CO	3.510
C-C	C[Si](C)(C)[CH]O + O[CH]CO	3.444

### CC(C)c1cccc(CN)c1

bond	radicals formed	enthalpy of homolysis (eV)
C-H	CC(C)c1cc[c]c(CN)c1 + [H]	4.884
C-H	CC(C)c1c[c]cc(CN)c1 + [H]	4.868
C-H	CC(C)c1[c]ccc(CN)c1 + [H]	4.866
C-H	CC(C)c1[c]c(CN)ccc1 + [H]	4.844
C-H	[CH2]C(C)c1cccc(CN)c1 + [H]	4.402
C-C	C[CH]C + NCc1c[c]ccc1	4.360
N-H	CC(C)c1cccc(C[NH])c1 + [H]	4.352
C-C	CC(C)c1c[c]ccc1 + [CH2]N	4.114
C-H	C[C](C)c1cccc(CN)c1 + [H]	3.768
C-H	CC(C)c1cccc([CH]N)c1 + [H]	3.480
C-C	[CH3] + C[CH]c1cccc(CN)c1	3.317
C-N	[CH2]c1cccc(C(C)C)c1 + [NH2]	3.165

### CCC1CC(OC)OC1=O

bond	radicals formed	enthalpy of homolysis (eV)
C-H	CCC1[CH]C(OC)OC1=O + [H]	4.401
C-H	[CH2]CC1CC(OC)OC1=O + [H]	4.401
C-H	[CH2]OC1CC(CC)C(=O)O1 + [H]	4.292
C-H	C[CH]C1CC(OC)OC1=O + [H]	4.291
C-H	CCC1C[C](OC)OC1=O + [H]	4.255
C-O	CCC1C[CH]OC1=O + C[O]	4.000
C-H	CC[C]1CC(OC)OC1=O + [H]	3.978
C-C	[CH3] + [CH2]C1CC(OC)OC1=O	3.938
C-O	CCC1CC([O])OC1=O + [CH3]	3.728
C-C	[CH2]C + COC1C[CH]C(=O)O1	3.676

### CSCN(C)C(=O)CCO

bond	radicals formed	enthalpy of homolysis (eV)
O-H	CSCN(C)C(=O)CC[O] + [H]	4.709
C-O	[CH2]CC(=O)N(C)CSC + [OH]	4.250
C-H	CSCN(C)C(=O)[CH]CO + [H]	4.194
C-H	CSCN(C)C(=O)C[CH]O + [H]	4.121
C-H	[CH2]SCN(C)C(=O)CCO + [H]	4.087
C-N	C[N]CSC + O=[C]CCO	4.056
C-H	[CH2]N(CSC)C(=O)CCO + [H]	4.046
C-H	CS[CH]N(C)C(=O)CCO + [H]	4.046
C-N	CSC[N]C(=O)CCO + [CH3]	3.919
C-C	CSCN(C)[C]=O + [CH2]CO	3.855
C-C	[CH2]C(=O)N(C)CSC + [CH2]O	3.759
C-N	[CH2]SC + C[N]C(=O)CCO	3.660
C-S	[CH3] + CN(C[S])C(=O)CCO	3.250
C-S	C[S] + [CH2]N(C)C(=O)CCO	2.882